Calculated conformers of CC[C@]1([C@@](C)(C#Cc2cnnc3c2CC3)[C@@H](C)CBr)C[C@@](C)(Cl)C1 (isolated molecules, atoms numbered as in the SMILES, hydrogens last, from a machine-learned potential, ±0.4 kJ/mol)

| conformer | shape | relative energy (kJ/mol) |
| --- | --- | --- |
| 1 | C1-C2-C3-C4 90°; C2-C3-C4-C5 67°; C3-C4-C16-C17 176°; C4-C16-C18-Br19 168° | 0.0 |
| 2 | C1-C2-C3-C4 -175°; C2-C3-C4-C5 69°; C3-C4-C16-C17 -179°; C4-C16-C18-Br19 170° | 1.2 |
| 3 | C1-C2-C3-C4 174°; C2-C3-C4-C5 174°; C3-C4-C16-C17 56°; C4-C16-C18-Br19 161° | 3.9 |
| 4 | C1-C2-C3-C4 174°; C2-C3-C4-C5 174°; C3-C4-C16-C17 56°; C4-C16-C18-Br19 162° | 4.8 |
| 5 | C1-C2-C3-C4 83°; C2-C3-C4-C5 62°; C3-C4-C16-C17 -179°; C4-C16-C18-Br19 -77° | 7.8 |